## Computed proton affinities (isolated molecules, 298.15 K, ±2 kJ/mol)

### C=COCC=Cc1ccc(Cl)cc1

ion formed: atom, proton affinity (kJ/mol)
- C=C[OH+]CC=Cc1ccc(Cl)cc1: O, 799

### C=COCC=Cc1ccc(F)cc1

- C=C[OH+]CC=Cc1ccc(F)cc1: O, 801

### C=COCC=Cc1ccco1

- C=C[OH+]CC=Cc1ccco1: O, 832